**Proton affinities of CCc1ccc(O)[nH]1, calculated (gas phase, 298.15 K, ±0.02 eV)**

ion formed: atom; proton affinity (eV)
- CCc1ccc([OH2+])[nH]1: O; 7.634